## Geometry (computed, gas phase, Å, at the energy minimum)

17
C7H6N2O2
C -0.55 0.19 -0.12
H 2.15 0.15 0.99
H 2.40 -2.42 -0.65
C -1.75 -0.18 -0.98
H -3.56 0.44 -1.61
O -1.43 2.26 0.69
N -2.77 0.69 -1.03
C -0.60 1.37 0.75
C 1.83 -0.63 0.33
O -1.75 -1.24 -1.59
C 0.51 -0.65 -0.25
H 3.69 -1.64 0.42
H 0.31 -1.46 -0.94
N 1.15 1.66 2.70
C 0.41 1.50 1.82
H -2.73 1.57 -0.55
C 2.69 -1.62 0.01

Structure: C=C/C=C(/C(N)=O)C(=O)C#N

17
C7H6N2O2
C -0.40 1.66 2.61
O -0.81 -2.04 0.82
H -0.16 2.64 2.21
N 0.84 2.75 -2.25
N 0.09 -2.60 -1.17
C 0.06 -0.26 -0.51
C 0.49 0.17 -1.85
H 0.43 -2.30 -2.07
C 0.68 1.62 -2.05
C -0.03 0.70 0.44
H -0.63 -0.41 2.22
C -0.27 -1.71 -0.23
C -0.38 0.57 1.84
H 0.21 1.71 0.14
H -0.65 1.61 3.66
H -0.17 -3.56 -1.01
O 0.70 -0.55 -2.81

Structure: C=C/C=C(\C(N)=O)C(=O)C#N

25
C9H13NO2
C 1.70 1.27 1.15
H 2.57 1.14 1.79
H 1.40 2.32 1.19
C -0.55 0.01 -0.70
H -0.33 -1.54 -3.01
O -1.56 1.29 1.02
H 0.43 -1.70 -0.02
H 1.01 0.52 3.71
C -0.62 0.59 0.68
H 0.88 -0.66 1.55
C 0.16 0.69 3.06
C -1.16 0.76 -1.86
H -0.66 0.06 3.39
C 0.63 -3.20 -2.11
H -2.51 1.65 -0.62
O -0.69 0.67 -2.99
C 0.55 0.38 1.62
C 0.07 -1.98 -2.11
C 0.01 -1.20 -0.88
H 1.05 -3.62 -1.21
H -2.62 2.07 -2.32
H 0.68 -3.79 -3.01
H -0.16 1.72 3.15
H 1.99 1.04 0.12
N -2.26 1.49 -1.58

Structure: C=C/C=C(\C(N)=O)C(=O)C(C)C

26
C10H13NO2
C -0.60 0.92 -1.79
H -1.48 -2.45 1.77
H 2.92 2.26 0.86
H -1.76 -1.40 -2.43
N -1.28 -1.94 2.61
C -0.77 0.39 -3.23
H -1.77 -2.12 3.47
C 0.95 0.51 1.10
C -0.76 -1.05 -2.67
O -0.63 0.05 3.46
H 1.01 -0.54 -1.49
O -1.24 -2.04 -0.06
H 1.29 1.06 3.18
H 0.11 0.59 -3.84
C -0.51 -1.06 -0.07
H -0.23 -1.81 -3.22
C -0.06 -0.40 1.18
C 1.62 1.22 2.17
H -1.65 0.71 -3.78
H 3.13 2.62 2.66
C -0.68 -0.73 2.52
H 0.06 1.77 -1.63
H -1.56 1.12 -1.32
C -0.08 -0.49 -1.40
C 2.61 2.08 1.88
H 1.35 0.71 0.11

Structure: C=C/C=C(\C(N)=O)C(=O)C1CCC1

20
C7H6F3NO3
C -1.35 0.70 1.39
H 0.12 1.45 2.62
F 3.78 0.16 0.21
N -0.86 1.23 2.53
H 0.11 -0.95 -1.28
O 1.76 0.38 -0.71
C -2.06 -2.20 -1.82
H -2.99 -2.72 -2.00
H -1.53 1.60 3.18
H -2.76 -1.12 -0.14
C -1.94 -1.34 -0.80
C -0.67 -0.67 -0.59
F 3.27 2.03 -0.73
O -2.54 0.59 1.19
C -0.34 0.23 0.37
H -1.24 -2.40 -2.49
C 3.09 0.72 -0.76
F 3.54 0.26 -1.92
O 1.56 1.34 1.32
C 1.05 0.72 0.43

Structure: C=C/C=C(\C(N)=O)C(=O)OC(F)(F)F

27
C13H10N2O2
H 0.56 -1.65 -2.93
C 0.57 1.56 0.93
C 0.84 3.05 0.88
C -2.34 -1.87 -1.17
C 1.61 -0.65 1.52
H -1.15 3.46 1.14
H 0.69 -1.20 1.40
C 0.02 -0.39 -1.27
H 2.74 -2.36 2.05
H -0.09 4.83 0.94
C 2.73 -1.29 1.89
O 1.98 3.48 0.82
O -1.78 1.54 1.16
H -3.25 -2.46 -1.13
C -0.95 -0.10 -0.32
C -0.19 -1.42 -2.18
C -2.13 -0.84 -0.27
C -1.36 -2.16 -2.12
N -1.74 -4.11 -3.79
H 2.54 1.31 1.51
C -1.57 -3.24 -3.05
H -2.88 -0.58 0.46
C -0.79 1.03 0.65
N -0.25 3.84 0.88
H 0.93 0.19 -1.31
C 1.61 0.79 1.31
H 3.66 -0.76 2.02

Structure: C=C/C=C(/C(N)=O)C(=O)c1ccc(C#N)cc1